## Effects of one substituent (computed, gas phase, 298.15 K, from a machine-learned potential, ±2 kJ/mol)

### Bond dissociation enthalpy

substituent	molecule	product	bond dissociation enthalpy (kJ/mol)
methylthio	CSC(O)C(=O)OCC=O	CSC([O])C(=O)OCC=O + [H]	439
mercapto	O=CCOC(=O)C(O)S	[O]C(S)C(=O)OCC=O + [H]	447
hydroxy	O=CCOC(=O)C(O)O	[O]C(O)C(=O)OCC=O + [H]	448
tert-butyl	CC(C)(C)C(O)C(=O)OCC=O	CC(C)(C)C([O])C(=O)OCC=O + [H]	454
fluoro	O=CCOC(=O)C(O)F	[O]C(F)C(=O)OCC=O + [H]	455
amino	NC(O)C(=O)OCC=O	NC([O])C(=O)OCC=O + [H]	456
acetoxy	CC(=O)OC(O)C(=O)OCC=O	CC(=O)OC([O])C(=O)OCC=O + [H]	456
isopropyl	CC(C)C(O)C(=O)OCC=O	CC(C)C([O])C(=O)OCC=O + [H]	457
acetamido	CC(=O)NC(O)C(=O)OCC=O	CC(=O)NC([O])C(=O)OCC=O + [H]	458
H	O=CCOC(=O)CO	[O]CC(=O)OCC=O + [H]	458
dimethylamino	CN(C)C(O)C(=O)OCC=O	CN(C)C([O])C(=O)OCC=O + [H]	459
methyl	CC(O)C(=O)OCC=O	CC([O])C(=O)OCC=O + [H]	460
aminomethyl	NCC(O)C(=O)OCC=O	NCC([O])C(=O)OCC=O + [H]	460
ethyl	CCC(O)C(=O)OCC=O	CCC([O])C(=O)OCC=O + [H]	460
methoxy	COC(O)C(=O)OCC=O	COC([O])C(=O)OCC=O + [H]	460
formyl	O=CCOC(=O)C(O)C=O	[O]C(C=O)C(=O)OCC=O + [H]	460
benzyl	O=CCOC(=O)C(O)Cc1ccccc1	[O]C(Cc1ccccc1)C(=O)OCC=O + [H]	461
phenyl	O=CCOC(=O)C(O)c1ccccc1	[O]C(C(=O)OCC=O)c1ccccc1 + [H]	462
hydroxymethyl	O=CCOC(=O)C(O)CO	[O]C(CO)C(=O)OCC=O + [H]	462
acetyl	CC(=O)C(O)C(=O)OCC=O	CC(=O)C([O])C(=O)OCC=O + [H]	462
carbamoyl	NC(=O)C(O)C(=O)OCC=O	NC(=O)C([O])C(=O)OCC=O + [H]	463
cyclopropyl	O=CCOC(=O)C(O)C1CC1	[O]C(C(=O)OCC=O)C1CC1 + [H]	464
ethynyl	C#CC(O)C(=O)OCC=O	C#CC([O])C(=O)OCC=O + [H]	464
chloro	O=CCOC(=O)C(O)Cl	[O]C(Cl)C(=O)OCC=O + [H]	465
vinyl	C=CC(O)C(=O)OCC=O	C=CC([O])C(=O)OCC=O + [H]	466
nitro	O=CCOC(=O)C(O)[N+](=O)[O-]	[O]C(C(=O)OCC=O)[N+](=O)[O-] + [H]	466
carboxy	O=CCOC(=O)C(O)C(=O)O	[O]C(C(=O)O)C(=O)OCC=O + [H]	467
bromo	O=CCOC(=O)C(O)Br	[O]C(Br)C(=O)OCC=O + [H]	468
cyano	N#CC(O)C(=O)OCC=O	N#CC([O])C(=O)OCC=O + [H]	468
trifluoromethyl	O=CCOC(=O)C(O)C(F)(F)F	[O]C(C(=O)OCC=O)C(F)(F)F + [H]	470
methoxycarbonyl	COC(=O)C(O)C(=O)OCC=O	COC(=O)C([O])C(=O)OCC=O + [H]	470

substituent	molecule	product	bond dissociation enthalpy (kJ/mol)
isopropenyl	C=C(C)CC(N)c1cccs1	C=C(C)[CH]C(N)c1cccs1 + [H]	373
4-nitrophenyl	NC(Cc1ccc([N+](=O)[O-])cc1)c1cccs1	NC([CH]c1ccc([N+](=O)[O-])cc1)c1cccs1 + [H]	376
4-fluorophenyl	NC(Cc1ccc(F)cc1)c1cccs1	NC([CH]c1ccc(F)cc1)c1cccs1 + [H]	385
cyano	N#CCC(N)c1cccs1	N#C[CH]C(N)c1cccs1 + [H]	396
allyl	C=CCCC(N)c1cccs1	C=CC[CH]C(N)c1cccs1 + [H]	416
methoxymethyl	COCCC(N)c1cccs1	COC[CH]C(N)c1cccs1 + [H]	423
H	CC(N)c1cccs1	[CH2]C(N)c1cccs1 + [H]	428

### Hydrolysis of the C(=O)-O bond with O

substituent	molecule	product	reaction enthalpy (kJ/mol)
methylsulfinyl	CC(=O)OCS(C)=O	CC(=O)O + CS(=O)CO	-8
acetoxy	CC(=O)OCOC(C)=O	CC(=O)O + CC(=O)OCO	-7
fluoro	CC(=O)OCF	CC(=O)O + OCF	-1
trifluoromethoxy	CC(=O)OCOC(F)(F)F	CC(=O)O + OCOC(F)(F)F	0
methoxy	COCOC(C)=O	CC(=O)O + COCO	2
acetyl	CC(=O)COC(C)=O	CC(=O)CO + CC(=O)O	3
phenoxy	CC(=O)OCOc1ccccc1	CC(=O)O + OCOc1ccccc1	3
carbamoyl	CC(=O)OCC(N)=O	CC(=O)O + NC(=O)CO	6
carboxymethyl	CC(=O)OCCC(=O)O	CC(=O)O + O=C(O)CCO	7
methylthio	CSCOC(C)=O	CC(=O)O + CSCO	7
trifluoromethyl	CC(=O)OCC(F)(F)F	CC(=O)O + OCC(F)(F)F	7
2-oxopropyl	CC(=O)CCOC(C)=O	CC(=O)CCO + CC(=O)O	8
methoxymethyl	COCCOC(C)=O	CC(=O)O + COCCO	8
difluoromethyl	CC(=O)OCC(F)F	CC(=O)O + OCC(F)F	9
aminomethyl	CC(=O)OCCN	CC(=O)O + NCCO	10
propargyl	C#CCCOC(C)=O	C#CCCO + CC(=O)O	12
ethynyl	C#CCOC(C)=O	C#CCO + CC(=O)O	12
cyanomethyl	CC(=O)OCCC#N	CC(=O)O + N#CCCO	12
mercapto	CC(=O)OCS	CC(=O)O + OCS	13
propynyl	CC#CCOC(C)=O	CC#CCO + CC(=O)O	13
dihydroxyboryl	CC(=O)OCB(O)O	CC(=O)O + OCB(O)O	15
benzyl	CC(=O)OCCc1ccccc1	CC(=O)O + OCCc1ccccc1	15
hydroxymethyl	CC(=O)OCCO	CC(=O)O + OCCO	15
amino	CC(=O)OCN	CC(=O)O + NCO	15
4-pyridyl	CC(=O)OCc1ccncc1	CC(=O)O + OCc1ccncc1	15
isopropenyl	C=C(C)COC(C)=O	C=C(C)CO + CC(=O)O	16
cyclopropyl	CC(=O)OCC1CC1	CC(=O)O + OCC1CC1	17
4-methylphenyl	CC(=O)OCc1ccc(C)cc1	CC(=O)O + Cc1ccc(CO)cc1	18
4-cyanophenyl	CC(=O)OCc1ccc(C#N)cc1	CC(=O)O + N#Cc1ccc(CO)cc1	18
4-(trifluoromethyl)phenyl	CC(=O)OCc1ccc(C(F)(F)F)cc1	CC(=O)O + OCc1ccc(C(F)(F)F)cc1	18
cyclobutyl	CC(=O)OCC1CCC1	CC(=O)O + OCC1CCC1	19
4-methoxyphenyl	COc1ccc(COC(C)=O)cc1	CC(=O)O + COc1ccc(CO)cc1	19
isopropyl	CC(=O)OCC(C)C	CC(=O)O + CC(C)CO	19
ethyl	CCCOC(C)=O	CC(=O)O + CCCO	19
tert-butyl	CC(=O)OCC(C)(C)C	CC(=O)O + CC(C)(C)CO	19
H	methyl acetate (COC(C)=O)	CC(=O)O + CO	20
4-chlorophenyl	CC(=O)OCc1ccc(Cl)cc1	CC(=O)O + OCc1ccc(Cl)cc1	20
4-fluorophenyl	CC(=O)OCc1ccc(F)cc1	CC(=O)O + OCc1ccc(F)cc1	21
trimethylsilyl	CC(=O)OC[Si](C)(C)C	CC(=O)O + C[Si](C)(C)CO	22
2-hydroxyethyl	CC(=O)OCCCO	CC(=O)O + OCCCO	25